Conformers (calculated, gas phase, atoms numbered as in the SMILES, hydrogens last, ±0.1 kcal/mol)

CC(C)(C)[C@@]1(C)CC[C@@H](O[C@@H]2Cc3ncccc3CN2)N1

| conformer | shape | ΔE (kcal/mol) |
| --- | --- | --- |
| 1 | C1-C2-C5-C6 170°; C8-C9-O10-C11 179°; C9-O10-C11-C12 -167° | 0.00 |
| 2 | C1-C2-C5-C6 170°; C8-C9-O10-C11 180°; C9-O10-C11-C12 -167° | 0.02 |
| 3 | C1-C2-C5-C6 67°; C8-C9-O10-C11 -94°; C9-O10-C11-C12 -168° | 5.00 |
| 4 | C1-C2-C5-C6 48°; C8-C9-O10-C11 -165°; C9-O10-C11-C12 -164° | 5.11 |
| 5 | C1-C2-C5-C6 56°; C8-C9-O10-C11 -167°; C9-O10-C11-C12 -104° | 5.42 |

CC(C)(C)[C@@]1(C)CC[C@H](O[C@H]2Cc3ncccc3CN2)N1

| conformer | shape | ΔE (kcal/mol) |
| --- | --- | --- |
| 1 | C1-C2-C5-C6 66°; C8-C9-O10-C11 174°; C9-O10-C11-C12 166° | 0.00 |
| 2 | C1-C2-C5-C6 -176°; C8-C9-O10-C11 171°; C9-O10-C11-C12 166° | 0.02 |
| 3 | C1-C2-C5-C6 -54°; C8-C9-O10-C11 104°; C9-O10-C11-C12 167° | 0.74 |
| 4 | C1-C2-C5-C6 51°; C8-C9-O10-C11 163°; C9-O10-C11-C12 164° | 2.37 |
| 5 | C1-C2-C5-C6 66°; C8-C9-O10-C11 84°; C9-O10-C11-C12 93° | 3.27 |

CC(C)(C)[C@@]1(C)CCN1C(F)F

| conformer | shape | ΔE (kcal/mol) |
| --- | --- | --- |
| 1 | C1-C2-C5-C6 -179°; C8-N9-C10-F11 73° | 0.00 |
| 2 | C1-C2-C5-C6 166°; C8-N9-C10-F11 -60° | 1.04 |